# Computed conformers (gas phase, atoms numbered as in the SMILES, hydrogens last, from a machine-learned potential, ±0.1 kcal/mol)

## CCO[C@@]1(CCO)C[C@@H]2[C@@H](CO1)C[C@@H]1CCN[C@]12S

| conformer | shape | ΔE (kcal/mol) |
| --- | --- | --- |
| 1 | C1-C2-O3-C4 -157°; C2-O3-C4-C5 -179°; O3-C4-C5-C6 -55°; C4-C5-C6-O7 -68°; C5-C6-O7-H29 55°; O3 on C4 equatorial; C5 on C4 axial; C18 on C9 equatorial; C13 on C10 equatorial; hydrogen bond O7-H···O12 2.03 Å | 0.00 |
| 2 | C1-C2-O3-C4 127°; C2-O3-C4-C5 171°; O3-C4-C5-C6 62°; C4-C5-C6-O7 -66°; C5-C6-O7-H29 36°; O3 on C4 equatorial; C5 on C4 axial; C18 on C9 equatorial; C13 on C10 equatorial; hydrogen bond O7-H···O3 1.94 Å | 2.68 |
| 3 | C1-C2-O3-C4 -167°; C2-O3-C4-C5 -54°; O3-C4-C5-C6 -56°; C4-C5-C6-O7 -75°; C5-C6-O7-H29 48°; hydrogen bond O7-H···O12 1.99 Å | 2.76 |
| 4 | C1-C2-O3-C4 67°; C2-O3-C4-C5 41°; O3-C4-C5-C6 -174°; C4-C5-C6-O7 76°; C5-C6-O7-H29 -49°; hydrogen bond O7-H···O12 1.95 Å | 3.09 |
| 5 | C1-C2-O3-C4 166°; C2-O3-C4-C5 167°; O3-C4-C5-C6 -58°; C4-C5-C6-O7 -69°; C5-C6-O7-H29 58°; O3 on C4 equatorial; C5 on C4 axial; C18 on C9 equatorial; C13 on C10 equatorial; hydrogen bond O7-H···O12 2.05 Å | 3.68 |

## CCO[C@@]1(CCO)C[C@H]2[C@@H](CO1)C[C@@H]1CCN[C@@]12S

| conformer | shape | ΔE (kcal/mol) |
| --- | --- | --- |
| 1 | C1-C2-O3-C4 -170°; C2-O3-C4-C5 75°; O3-C4-C5-C6 -171°; C4-C5-C6-O7 76°; C5-C6-O7-H29 -48°; hydrogen bond O7-H···O12 1.98 Å | 0.00 |
| 2 | C1-C2-O3-C4 165°; C2-O3-C4-C5 58°; O3-C4-C5-C6 170°; C4-C5-C6-O7 173°; C5-C6-O7-H29 -64° | 0.04 |
| 3 | C1-C2-O3-C4 165°; C2-O3-C4-C5 57°; O3-C4-C5-C6 169°; C4-C5-C6-O7 171°; C5-C6-O7-H29 178° | 0.05 |
| 4 | C1-C2-O3-C4 -175°; C2-O3-C4-C5 -61°; O3-C4-C5-C6 -165°; C4-C5-C6-O7 75°; C5-C6-O7-H29 -44°; hydrogen bond O7-H···O12 1.96 Å | 1.15 |
| 5 | C1-C2-O3-C4 -179°; C2-O3-C4-C5 -62°; O3-C4-C5-C6 -53°; C4-C5-C6-O7 -179°; C5-C6-O7-H29 68° | 2.83 |

## CN(C)[C@@H]1CCN[C@H](S)C1

| conformer | shape | ΔE (kcal/mol) |
| --- | --- | --- |
| 1 | C1-N2-C4-C5 71°; N7-C8-S9-H24 -59°; N2 on C4 equatorial; S9 on C8 equatorial | 0.00 |
| 2 | C1-N2-C4-C5 180°; N7-C8-S9-H24 -58°; N2 on C4 equatorial; S9 on C8 equatorial | 0.01 |
| 3 | C1-N2-C4-C5 -60°; N7-C8-S9-H24 54°; N2 on C4 equatorial; S9 on C8 equatorial | 0.89 |
| 4 | C1-N2-C4-C5 71°; N7-C8-S9-H24 53°; N2 on C4 equatorial; S9 on C8 equatorial | 0.96 |
| 5 | C1-N2-C4-C5 71°; N7-C8-S9-H24 78°; N2 on C4 equatorial; S9 on C8 equatorial | 1.72 |

## C#CC[C@@H](O)CCN

| conformer | shape | ΔE (kcal/mol) |
| --- | --- | --- |
| 1 | C2-C3-C4-O5 178°; C3-C4-O5-H13 81°; C3-C4-C6-C7 -56°; C4-C6-C7-N8 -60°; C6-C7-N8-H18 171°; hydrogen bond O5-H···N8 1.98 Å | 0.00 |
| 2 | C2-C3-C4-O5 -70°; C3-C4-O5-H13 163°; C3-C4-C6-C7 174°; C4-C6-C7-N8 65°; C6-C7-N8-H18 70°; hydrogen bond O5-H···N8 1.94 Å | 0.46 |
| 3 | C2-C3-C4-O5 58°; C3-C4-O5-H13 -53°; C3-C4-C6-C7 -176°; C4-C6-C7-N8 -57°; C6-C7-N8-H18 -166° | 1.79 |
| 4 | C2-C3-C4-O5 -66°; C3-C4-O5-H13 60°; C3-C4-C6-C7 53°; C4-C6-C7-N8 53°; C6-C7-N8-H18 63° | 2.34 |
| 5 | C2-C3-C4-O5 -60°; C3-C4-O5-H13 61°; C3-C4-C6-C7 175°; C4-C6-C7-N8 75°; C6-C7-N8-H18 176°; hydrogen bond N8-H···O5 2.26 Å | 2.38 |

## [SiH3][C@@H]1N[C@@H]1CCl

| conformer | shape | ΔE (kcal/mol) |
| --- | --- | --- |
| 1 | N3-C4-C5-Cl6 -148° | 0.00 |
| 2 | N3-C4-C5-Cl6 87° | 0.74 |
| 3 | N3-C4-C5-Cl6 -153° | 1.33 |
| 4 | N3-C4-C5-Cl6 76° | 1.76 |
| 5 | N3-C4-C5-Cl6 -35° | 2.30 |

## CC(C)c1c[nH]c2cc(C=O)ccc12

| conformer | shape | ΔE (kcal/mol) |
| --- | --- | --- |
| 1 | C1-C2-C4-C5 -109°; C8-C9-C10-O11 0° | 0.00 |
| 2 | C1-C2-C4-C5 118°; C8-C9-C10-O11 0° | 0.56 |
| 3 | C1-C2-C4-C5 62°; C8-C9-C10-O11 180° | 1.38 |